Geometry and vibrations (calculated, isolated molecules, Å, at the energy minimum)

CC(=O)COCC(C)(C)C, C8H16O2:

26
CC(=O)COCC(C)(C)C C8H16O2
C 2.1951 -2.5728 0.0260
C 0.8448 -3.1482 -0.2867
O 0.6618 -4.3232 -0.5119
C -0.3441 -2.2052 -0.3068
O 0.0706 -0.8743 -0.1423
C -1.0267 0.0157 -0.0810
C -0.5301 1.4432 0.0917
C -1.7540 2.3503 0.1812
C 0.3213 1.8410 -1.1110
C 0.2918 1.5556 1.3727
H 2.4447 -1.8052 -0.7055
H 2.9348 -3.3664 0.0186
H 2.1694 -2.0779 0.9963
H -0.8728 -2.3485 -1.2555
H -1.0232 -2.5116 0.4984
H -1.6187 -0.0637 -1.0026
H -1.6758 -0.2610 0.7607
H -2.3720 2.2686 -0.7144
H -1.4441 3.3906 0.2808
H -2.3696 2.0985 1.0459
H -0.2573 1.7761 -2.0341
H 0.6730 2.8677 -1.0042
H 1.1876 1.1883 -1.2050
H -0.2969 1.2548 2.2410
H 0.6150 2.5860 1.5242
H 1.1755 0.9217 1.3235

Vibrational wavenumbers, cm⁻¹: 17, 46, 85, 96, 138, 159, 217, 219, 261, 263, 275, 334, 340, 410, 412, 453, 480, 528, 576, 766, 813, 880, 947, 949, 957, 960, 966, 1000, 1040, 1084, 1095, 1102, 1173, 1239, 1260, 1262, 1270, 1309, 1328, 1370, 1396, 1401, 1402, 1419, 1443, 1466, 1474, 1485, 1488, 1493, 1495, 1504, 1512, 1523, 1529, 1779, 2966, 2990, 3006, 3025, 3028, 3032, 3033, 3052, 3099, 3102, 3102, 3109, 3120, 3123, 3124, 3170
Zero-point energy: 144.3 kcal/mol
Entropy at 298.15 K (vibrations below 60 cm^-1 counted as 60): 461.7 J/(mol K)
Rotational constants (GHz): 2.939, 0.575, 0.542

CC(=O)COCC(C)=O, C6H10O3:

19
CC(=O)COCC(C)=O C6H10O3
C -0.5512 -2.1958 -1.1610
C 0.9288 -1.9817 -1.0421
O 1.7486 -2.7644 -1.4643
C 1.4181 -0.7226 -0.3500
O 0.3364 0.0991 0.0202
C 0.7705 1.2649 0.6793
C -0.4100 2.1279 1.0863
C -1.7922 1.6109 0.8165
O -0.1912 3.1926 1.6167
H -0.9993 -1.3726 -1.7164
H -0.7375 -3.1403 -1.6612
H -1.0068 -2.1881 -0.1715
H 2.0965 -0.2023 -1.0342
H 2.0001 -1.0266 0.5273
H 1.3330 1.0181 1.5869
H 1.4234 1.8651 0.0370
H -2.5202 2.3290 1.1787
H -1.9191 1.4405 -0.2520
H -1.9279 0.6462 1.3038

Vibrational wavenumbers, cm⁻¹: 6, 32, 77, 91, 114, 151, 159, 231, 298, 406, 474, 484, 494, 550, 572, 786, 825, 871, 893, 998, 1001, 1092, 1096, 1107, 1175, 1257, 1268, 1269, 1272, 1359, 1395, 1399, 1421, 1462, 1471, 1475, 1477, 1479, 1502, 1781, 1784, 3000, 3002, 3040, 3048, 3053, 3053, 3124, 3124, 3172, 3172
Zero-point energy: 97.0 kcal/mol
Entropy at 298.15 K (vibrations below 60 cm^-1 counted as 60): 428.6 J/(mol K)
Rotational constants (GHz): 4.316, 0.697, 0.609

CC(=O)COCCC#N, C6H9NO2:

18
CC(=O)COCCC#N C6H9NO2
C 0.7742 -1.2906 2.0545
C 0.8585 -0.1376 1.0948
O 1.8524 0.1226 0.4588
C -0.4153 0.6872 0.9660
O -0.3527 1.6867 -0.0139
C -0.8269 1.3171 -1.2855
C 0.0498 0.3021 -2.0294
C -0.1657 -1.0678 -1.5665
N -0.3820 -2.1311 -1.1665
H 0.2557 -2.1068 1.5483
H 1.7720 -1.6178 2.3284
H 0.2017 -1.0285 2.9436
H -1.2621 0.0089 0.8076
H -0.5727 1.1828 1.9272
H -0.8404 2.2382 -1.8629
H -1.8512 0.9360 -1.2157
H 1.0986 0.5608 -1.8976
H -0.1940 0.3380 -3.0913

Vibrational wavenumbers, cm⁻¹: 82, 93, 116, 125, 136, 198, 246, 357, 365, 379, 450, 466, 576, 617, 812, 821, 856, 894, 966, 1016, 1039, 1076, 1113, 1179, 1215, 1248, 1310, 1331, 1370, 1388, 1403, 1422, 1457, 1469, 1478, 1487, 1505, 1792, 2293, 3007, 3013, 3043, 3068, 3069, 3117, 3122, 3132, 3164
Zero-point energy: 91.3 kcal/mol
Entropy at 298.15 K (vibrations below 60 cm^-1 counted as 60): 405.4 J/(mol K)
Rotational constants (GHz): 2.061, 1.530, 1.117

CC(=O)COCCc1ccccc1, C11H14O2:

27
CC(=O)COCCc1ccccc1 C11H14O2
C 2.0017 -0.3540 0.9459
C 2.7976 0.3779 -0.0976
O 3.7698 1.0512 0.1647
C 2.3719 0.1988 -1.5509
O 0.9908 -0.0171 -1.7098
C 0.2523 1.1856 -1.5966
C -1.2209 0.8328 -1.5042
C -1.5344 0.0970 -0.2307
C -1.4822 -1.2950 -0.1773
C -1.6978 -1.9678 1.0203
C -1.9672 -1.2551 2.1842
C -2.0257 0.1335 2.1415
C -1.8116 0.8020 0.9405
H 1.0008 0.0717 1.0277
H 2.5134 -0.2858 1.9005
H 1.8643 -1.3945 0.6522
H 2.7221 1.0621 -2.1228
H 2.8781 -0.6920 -1.9274
H 0.4487 1.8199 -2.4676
H 0.5589 1.7400 -0.7007
H -1.4858 0.2265 -2.3708
H -1.7974 1.7577 -1.5561
H -1.2574 -1.8494 -1.0784
H -1.6538 -3.0478 1.0459
H -2.1349 -1.7774 3.1153
H -2.2413 0.6955 3.0392
H -1.8600 1.8838 0.9128

Vibrational wavenumbers, cm⁻¹: 36, 43, 54, 62, 109, 142, 185, 225, 263, 311, 355, 411, 411, 447, 501, 517, 559, 612, 629, 712, 768, 779, 785, 846, 860, 891, 927, 987, 992, 1006, 1008, 1020, 1030, 1051, 1078, 1103, 1115, 1162, 1173, 1199, 1222, 1234, 1259, 1274, 1302, 1336, 1363, 1368, 1374, 1399, 1425, 1461, 1473, 1481, 1482, 1489, 1523, 1534, 1633, 1654, 1773, 2984, 3026, 3030, 3047, 3053, 3090, 3103, 3116, 3165, 3165, 3178, 3189, 3196, 3207
Zero-point energy: 142.9 kcal/mol
Entropy at 298.15 K (vibrations below 60 cm^-1 counted as 60): 473.6 J/(mol K)
Rotational constants (GHz): 1.265, 0.522, 0.449

CC(=O)COCN(C)C, C6H13NO2:

22
CC(=O)COCN(C)C C6H13NO2
C -2.0651 -0.0069 -1.9987
C -1.1830 1.1869 -2.2174
O -1.3203 1.9508 -3.1459
C -0.0839 1.4509 -1.2050
O 0.0599 0.3659 -0.3268
C 1.0459 0.6279 0.6764
N 1.1661 -0.4523 1.5849
C 1.6571 -1.6704 0.9631
C -0.0450 -0.6891 2.3520
H -2.5235 0.0489 -1.0118
H -2.8235 -0.0404 -2.7738
H -1.4631 -0.9146 -2.0083
H 0.8406 1.6559 -1.7553
H -0.3535 2.3670 -0.6627
H 0.7551 1.5310 1.2231
H 2.0099 0.7983 0.1867
H 2.5686 -1.4518 0.4092
H 0.9299 -2.1185 0.2764
H 1.8935 -2.3959 1.7396
H 0.1697 -1.4040 3.1445
H -0.8643 -1.0828 1.7396
H -0.3711 0.2434 2.8102

Vibrational wavenumbers, cm⁻¹: 18, 48, 88, 98, 156, 161, 214, 236, 254, 306, 394, 444, 447, 479, 522, 621, 802, 872, 882, 982, 1033, 1055, 1077, 1100, 1114, 1124, 1139, 1196, 1238, 1261, 1270, 1350, 1366, 1372, 1397, 1432, 1444, 1466, 1471, 1475, 1488, 1495, 1502, 1513, 1520, 1530, 1780, 2982, 2991, 2993, 3000, 3032, 3047, 3053, 3082, 3083, 3122, 3124, 3125, 3170
Zero-point energy: 120.1 kcal/mol
Entropy at 298.15 K (vibrations below 60 cm^-1 counted as 60): 435.5 J/(mol K)
Rotational constants (GHz): 3.576, 0.719, 0.686